Bonds broken and formed, computed (isolated molecules, 298.15 K, bond dissociation enthalpies in kJ/mol, ±2 kJ/mol)

O=P(O)(O)OCCc1ccccc1 + chlorine (ClCl) -> O=P(O)(O)OC(Cl)Cc1ccccc1 + hydrogen chloride (Cl): ΔH -124.7 kJ/mol
  broken: C-H in O=P(O)(O)OCCc1ccccc1 416.6, Cl-Cl in chlorine (ClCl) 242.0
  formed: C-Cl in O=P(O)(O)OC(Cl)Cc1ccccc1 352.2, H-Cl in hydrogen chloride (Cl) 431.1

CC(=O)C(N)C(=O)OC[N+](=O)[O-] + water (O) -> NC(C(=O)O)C(=O)OC[N+](=O)[O-] + methane (C): ΔH -39.3 kJ/mol
  broken: C-C in CC(=O)C(N)C(=O)OC[N+](=O)[O-] 363.2, O-H in water (O) 496.4
  formed: C-O in NC(C(=O)O)C(=O)OC[N+](=O)[O-] 460.9, C-H in methane (C) 438.0

C=CCC(=O)c1cccc(C)c1 + hydrogen chloride (Cl) -> C=CC(Cl)C(=O)c1cccc(C)c1 + hydrogen ([H][H]): ΔH 72.5 kJ/mol
  broken: C-H in C=CCC(=O)c1cccc(C)c1 337.7, Cl-H in hydrogen chloride (Cl) 431.1
  formed: C-Cl in C=CC(Cl)C(=O)c1cccc(C)c1 260.9, H-H in hydrogen ([H][H]) 435.4